Conformers (calculated, isolated molecules, atoms numbered as in the SMILES, hydrogens last, ±0.1 kcal/mol)

CC(=O)N[C@H]1[C@H](Cl)CN[C@](F)(/C=N\O)[C@@H]1CCCO:

conformer: shape, relative energy (kcal/mol)
1: C1-C2-N4-C5 -180°; C2-N4-C5-C6 78°; N9-C10-C12-N13 -17°; C12-N13-O14-H30 -180°; C10-C15-C16-C17 98°; N4 on C5 axial; Cl7 on C6 axial; F11 on C10 axial; C12 on C10 equatorial; C16 on C15 axial, 0.00
2: C1-C2-N4-C5 -175°; C2-N4-C5-C6 129°; N9-C10-C12-N13 54°; C12-N13-O14-H30 179°; C10-C15-C16-C17 54°; N4 on C5 equatorial; Cl7 on C6 equatorial; F11 on C10 equatorial; C12 on C10 axial; C16 on C15 equatorial; hydrogen bond N9-H···O14 2.17 Å, 1.39
3: C1-C2-N4-C5 178°; C2-N4-C5-C6 159°; N9-C10-C12-N13 45°; C12-N13-O14-H30 180°; C10-C15-C16-C17 62°; hydrogen bond N9-H···O14 2.04 Å, 1.44
4: C1-C2-N4-C5 -178°; C2-N4-C5-C6 135°; N9-C10-C12-N13 38°; C12-N13-O14-H30 -8°; C10-C15-C16-C17 141°; N4 on C5 equatorial; Cl7 on C6 equatorial; F11 on C10 equatorial; C12 on C10 axial; C16 on C15 equatorial; hydrogen bond O14-H···N9 1.83 Å, 2.73

CC(=O)N[C@H]1[C@H](Cl)CN[C@@](F)(/C=N\O)[C@@H]1CCCO:

1: C1-C2-N4-C5 171°; C2-N4-C5-C6 -60°; N9-C10-C12-N13 -59°; C12-N13-O14-H30 -179°; C10-C15-C16-C17 145°; N4 on C5 equatorial; Cl7 on C6 equatorial; F11 on C10 axial; C12 on C10 equatorial; C16 on C15 equatorial; hydrogen bond N9-H···O14 2.13 Å, 0.00
2: C1-C2-N4-C5 174°; C2-N4-C5-C6 -60°; N9-C10-C12-N13 65°; C12-N13-O14-H30 179°; C10-C15-C16-C17 142°; N4 on C5 equatorial; Cl7 on C6 equatorial; F11 on C10 axial; C12 on C10 equatorial; C16 on C15 equatorial; hydrogen bond O19-H···N13 2.29 Å, 0.73
3: C1-C2-N4-C5 166°; C2-N4-C5-C6 -60°; N9-C10-C12-N13 -62°; C12-N13-O14-H30 -179°; C10-C15-C16-C17 141°; N4 on C5 equatorial; Cl7 on C6 equatorial; F11 on C10 axial; C12 on C10 equatorial; C16 on C15 equatorial; hydrogen bond N9-H···O14 2.18 Å, 2.21
4: C1-C2-N4-C5 170°; C2-N4-C5-C6 -60°; N9-C10-C12-N13 -142°; C12-N13-O14-H30 175°; C10-C15-C16-C17 -76°; N4 on C5 equatorial; Cl7 on C6 equatorial; F11 on C10 axial; C12 on C10 equatorial; C16 on C15 equatorial; hydrogen bond O19-H···O14 2.10 Å, 2.97
5: C1-C2-N4-C5 -173°; C2-N4-C5-C6 126°; N9-C10-C12-N13 62°; C12-N13-O14-H30 -180°; C10-C15-C16-C17 67°; N4 on C5 equatorial; Cl7 on C6 equatorial; F11 on C10 axial; C12 on C10 equatorial; C16 on C15 equatorial; hydrogen bond N9-H···O14 2.18 Å, 5.24

CC(=O)Nc1ccn(C(C)C)c1:

1: C1-C2-N4-C5 179°; C2-N4-C5-C6 -180°; C7-N8-C9-C10 -114°, 0.00
2: C1-C2-N4-C5 -180°; C2-N4-C5-C6 180°; C7-N8-C9-C10 -65°, 0.34
3: C1-C2-N4-C5 177°; C2-N4-C5-C6 4°; C7-N8-C9-C10 -116°, 2.38
4: C1-C2-N4-C5 179°; C2-N4-C5-C6 4°; C7-N8-C9-C10 -61°, 2.58
5: C1-C2-N4-C5 -1°; C2-N4-C5-C6 180°; C7-N8-C9-C10 -117°, 3.81

O=C1N[C@H](c2ccc(F)cc2)[C@H]1B(O)O:

1: N3-C4-C5-C6 -31°; C4-C12-B13-O14 -47°; C12-B13-O14-H23 -180°; C12-B13-O15-H24 -6°; hydrogen bond O15-H···O1 2.21 Å, 0.00
2: N3-C4-C5-C6 147°; C4-C12-B13-O14 125°; C12-B13-O14-H23 -3°; C12-B13-O15-H24 -2°; hydrogen bond O14-H···O1 2.18 Å, 3.06
3: N3-C4-C5-C6 -35°; C4-C12-B13-O14 22°; C12-B13-O14-H23 177°; C12-B13-O15-H24 -176°, 5.79
4: N3-C4-C5-C6 139°; C4-C12-B13-O14 -134°; C12-B13-O14-H23 -1°; C12-B13-O15-H24 5°, 6.09

C#Cc1[nH]nc(NS(=O)(=O)c2cncn2C)c1C(=O)O:

1: N5-C6-N7-S8 -18°; C6-N7-S8-O9 -166°; N7-S8-C11-C12 -75°; C6-C17-C18-O19 -1°; C17-C18-O20-H29 179°; hydrogen bond N7-H···O19 2.08 Å, 0.00
2: N5-C6-N7-S8 -28°; C6-N7-S8-O9 -35°; N7-S8-C11-C12 -109°; C6-C17-C18-O19 2°; C17-C18-O20-H29 180°; hydrogen bond N7-H···O19 2.08 Å, 0.17
3: N5-C6-N7-S8 -11°; C6-N7-S8-O9 -168°; N7-S8-C11-C12 -76°; C6-C17-C18-O19 178°; C17-C18-O20-H29 180°, 1.71
4: N5-C6-N7-S8 -35°; C6-N7-S8-O9 -35°; N7-S8-C11-C12 -112°; C6-C17-C18-O19 -178°; C17-C18-O20-H29 -179°, 2.07
5: N5-C6-N7-S8 25°; C6-N7-S8-O9 165°; N7-S8-C11-C12 -18°; C6-C17-C18-O19 -2°; C17-C18-O20-H29 180°; hydrogen bond N7-H···O19 2.08 Å, 2.10

NS(=O)(=O)c1cccc2ncccc12:

1: H15-N1-S2-O3 -24°; N1-S2-C5-C6 -115°, 0.00
2: H15-N1-S2-O3 50°; N1-S2-C5-C6 -110°, 0.26
3: H15-N1-S2-O3 129°; N1-S2-C5-C6 0°, 0.85